**Bond dissociation enthalpy by substituent, computed (isolated molecules, 298.15 K, ±2 kJ/mol)**

| substituent | molecule | product | bond dissociation enthalpy (kJ/mol) |
| --- | --- | --- | --- |
| dimethylamino | CN(C)CC(=O)OCC#N | [CH2]N(C)C + N#CCO[C]=O | 360 |
| methoxycarbonyl | COC(=O)CC(=O)OCC#N | [CH2]C(=O)OC + N#CCO[C]=O | 374 |
| cyclopropyl | N#CCOC(=O)CC1CC1 | N#CCO[C]=O + [CH2]C1CC1 | 389 |
| methylsulfonyl | CS(=O)(=O)CC(=O)OCC#N | [CH2]S(C)(=O)=O + N#CCO[C]=O | 398 |
| methyl | CCC(=O)OCC#N | [CH2]C + N#CCO[C]=O | 401 |

| substituent | molecule | product | bond dissociation enthalpy (kJ/mol) |
| --- | --- | --- | --- |
| cyclopropyl | CN(C)c1cccc(S(=O)(=O)NCC2CC2)c1 | CN(C)c1c[c]ccc1 + O=[S](=O)NCC1CC1 | 359 |
| vinyl | C=CCNS(=O)(=O)c1cccc(N(C)C)c1 | C=CCN[S](=O)=O + CN(C)c1c[c]ccc1 | 360 |
| methylthio | CSCNS(=O)(=O)c1cccc(N(C)C)c1 | CSCN[S](=O)=O + CN(C)c1c[c]ccc1 | 361 |
| formyl | CN(C)c1cccc(S(=O)(=O)NCC=O)c1 | CN(C)c1c[c]ccc1 + O=CCN[S](=O)=O | 363 |
| cyano | CN(C)c1cccc(S(=O)(=O)NCC#N)c1 | CN(C)c1c[c]ccc1 + N#CCN[S](=O)=O | 367 |

| substituent | molecule | product | bond dissociation enthalpy (kJ/mol) |
| --- | --- | --- | --- |
| trimethylsilyl | CS(=O)COC(=O)OC[Si](C)(C)C | CS(=O)COC([O])=O + [CH2][Si](C)(C)C | 365 |
| acetamido | CC(=O)NCOC(=O)OCS(C)=O | [CH2]NC(C)=O + CS(=O)COC([O])=O | 373 |
| H | COC(=O)OCS(C)=O | [CH3] + CS(=O)COC([O])=O | 375 |
| isopropyl | CC(C)COC(=O)OCS(C)=O | [CH2]C(C)C + CS(=O)COC([O])=O | 388 |
| hydroxymethyl | CS(=O)COC(=O)OCCO | CS(=O)COC([O])=O + [CH2]CO | 400 |